Computed electron affinities of radicals (isolated molecules, 298.15 K, ±2 kJ/mol)

radical	anion	electron affinity (kJ/mol)
CC(C)[CH]C(=O)Nc1cccc(C(C)C)c1	CC(C)[CH-]C(=O)Nc1cccc(C(C)C)c1	175
C#CCC=NCNC([CH2])=O	C#CCC=NCNC([CH2-])=O	175
[CH2]C(=O)ON1CCC(S)CC1	[CH2-]C(=O)ON1CCC(S)CC1	189
[CH2]C(=O)NC(CCOC)CC(N)=O	[CH2-]C(=O)NC(CCOC)CC(N)=O	204
[O]CCC=C=CC1CCC1	[O-]CCC=C=CC1CCC1	208
COCCC([CH]C(N)=O)NC(C)=O	COCCC([CH-]C(N)=O)NC(C)=O	209
[CH2]C(=O)OC1CC(=O)N(SC)C1	[CH2-]C(=O)OC1CC(=O)N(SC)C1	219
C=CCOc1cccc([O])c1	C=CCOc1cccc([O-])c1	224
CN(C)C1=C[N]c2cc(C=O)ccc21	CN(C)c1c[n-]c2cc(C=O)ccc12	231
CSN1CC(OC(C)=O)[CH]C1=O	CSN1CC(OC(C)=O)[CH-]C1=O	232
CC(=O)ON1CCC([S])CC1	CC(=O)ON1CCC([S-])CC1	239
[CH2]S(=O)(=O)C=CC(S)C=O	[CH2-]S(=O)(=O)C=CC(S)C=O	258
[CH2]S(=O)(=O)c1ccc(C(=O)OC)nc1	[CH2-]S(=O)(=O)c1ccc(C(=O)OC)nc1	269
CC(C)CC(=O)[N]c1cccc(C(C)C)c1	CC(C)CC(=O)[N-]c1cccc(C(C)C)c1	275
C#CCC=NC[N]C(C)=O	C#CCC=NC[N-]C(C)=O	281
CS(=O)(=O)C=C[C](S)C=O	CS(=O)(=O)C=C[C-](S)C=O	289
CS(=O)(=O)C=CC([S])C=O	CS(=O)(=O)C=CC([S-])C=O	322
COCCC(CC(N)=O)[N]C(C)=O	COCCC(CC(N)=O)[N-]C(C)=O	324
[C]#CCC=NCNC(C)=O	[C-]#CCC=NCNC(C)=O	325
COCCC(CC([NH])=O)NC(C)=O	COCCC(CC([NH-])=O)NC(C)=O	337
[O]C(=O)c1cccc2ccc(C(F)(F)F)cc12	O=C([O-])c1cccc2ccc(C(F)(F)F)cc12	379